Deprotonation enthalpies (calculated, isolated molecules, 298.15 K, machine-learned potential, ±2 kJ/mol)

CS(=O)(=O)c1cc(S(C)(=O)=O)on1

{"ion_formed": "[CH2-]S(=O)(=O)c1cc(S(C)(=O)=O)no1", "atom": "C", "deprotonation_enthalpy_kj_per_mol": 1442.3}
{"ion_formed": "[CH2-]S(=O)(=O)c1cc(S(C)(=O)=O)on1", "atom": "C", "deprotonation_enthalpy_kj_per_mol": 1459.5}

COCCC(=O)CC(O)S

{"ion_formed": "COCCC(=O)CC(O)[S-]", "atom": "S", "deprotonation_enthalpy_kj_per_mol": 1419.8}
{"ion_formed": "COC[CH-]C(=O)CC(O)S", "atom": "C", "deprotonation_enthalpy_kj_per_mol": 1442.2}
{"ion_formed": "COCCC(=O)[CH-]C(O)S", "atom": "C", "deprotonation_enthalpy_kj_per_mol": 1444.8}

CC#CNC(=O)NOC(F)(F)F

{"ion_formed": "CC#CNC(=O)[N-]OC(F)(F)F", "atom": "N", "deprotonation_enthalpy_kj_per_mol": 1393.7}
{"ion_formed": "CC#C[N-]C(=O)NOC(F)(F)F", "atom": "N", "deprotonation_enthalpy_kj_per_mol": 1396.5}

CS(=O)(=O)c1cc(CN)nc(C(=O)O)c1

{"ion_formed": "CS(=O)(=O)c1cc(CN)nc(C(=O)[O-])c1", "atom": "O", "deprotonation_enthalpy_kj_per_mol": 1394.3}
{"ion_formed": "[CH2-]S(=O)(=O)c1cc(CN)nc(C(=O)O)c1", "atom": "C", "deprotonation_enthalpy_kj_per_mol": 1465.7}
{"ion_formed": "CS(=O)(=O)c1cc(C[NH-])nc(C(=O)O)c1", "atom": "N", "deprotonation_enthalpy_kj_per_mol": 1536.6}